Conformers (computed, isolated molecules, atoms numbered as in the SMILES, hydrogens last, from a machine-learned potential, ±0.1 kcal/mol)

C[C@@H](CN)OC(=O)CF

conformer: shape | ΔE (kcal/mol)
1: C1-C2-C3-N4 179°; C2-C3-N4-H16 -58°; C1-C2-O5-C6 82°; C2-O5-C6-O7 -1°; O5-C6-C8-F9 -7° | 0.00
2: C1-C2-C3-N4 172°; C2-C3-N4-H16 -180°; C1-C2-O5-C6 146°; C2-O5-C6-O7 -11°; O5-C6-C8-F9 174° | 0.44
3: C1-C2-C3-N4 -71°; C2-C3-N4-H16 165°; C1-C2-O5-C6 156°; C2-O5-C6-O7 0°; O5-C6-C8-F9 -178° | 0.74
4: C1-C2-C3-N4 173°; C2-C3-N4-H16 180°; C1-C2-O5-C6 145°; C2-O5-C6-O7 -8°; O5-C6-C8-F9 11° | 0.75
5: C1-C2-C3-N4 59°; C2-C3-N4-H16 -64°; C1-C2-O5-C6 81°; C2-O5-C6-O7 0°; O5-C6-C8-F9 -180° | 0.84

C[C@@H](CN)OC(=O)CN(C)C

1: C1-C2-C3-N4 178°; C2-C3-N4-H18 176°; C1-C2-O5-C6 88°; C2-O5-C6-O7 -8°; O5-C6-C8-N9 -55° | 0.00
2: C1-C2-C3-N4 58°; C2-C3-N4-H18 -176°; C1-C2-O5-C6 82°; C2-O5-C6-O7 1°; O5-C6-C8-N9 -179° | 0.34
3: C1-C2-C3-N4 60°; C2-C3-N4-H18 55°; C1-C2-O5-C6 82°; C2-O5-C6-O7 1°; O5-C6-C8-N9 180° | 0.41
4: C1-C2-C3-N4 60°; C2-C3-N4-H18 54°; C1-C2-O5-C6 82°; C2-O5-C6-O7 2°; O5-C6-C8-N9 -175° | 1.03
5: C1-C2-C3-N4 -178°; C2-C3-N4-H18 -67°; C1-C2-O5-C6 81°; C2-O5-C6-O7 1°; O5-C6-C8-N9 57° | 1.06

C[C@@H](CN)OC(=O)C[N+](=O)[O-]

1: C1-C2-C3-N4 179°; C2-C3-N4-H18 -59°; C1-C2-O5-C6 87°; C2-O5-C6-O7 -4°; O5-C6-C8-N9 -22° | 0.00
2: C1-C2-C3-N4 173°; C2-C3-N4-H18 -177°; C1-C2-O5-C6 144°; C2-O5-C6-O7 -7°; O5-C6-C8-N9 21° | 0.69
3: C1-C2-C3-N4 172°; C2-C3-N4-H18 -177°; C1-C2-O5-C6 146°; C2-O5-C6-O7 -12°; O5-C6-C8-N9 166° | 0.71
4: C1-C2-C3-N4 -178°; C2-C3-N4-H18 -58°; C1-C2-O5-C6 82°; C2-O5-C6-O7 1°; O5-C6-C8-N9 -177° | 0.89
5: C1-C2-C3-N4 -178°; C2-C3-N4-H18 -71°; C1-C2-O5-C6 80°; C2-O5-C6-O7 -1°; O5-C6-C8-N9 170° | 0.96

C[C@@H](CN)OC(=O)Cc1ccncc1

1: C1-C2-C3-N4 -178°; C2-C3-N4-H21 174°; C1-C2-O5-C6 88°; C2-O5-C6-O7 -5°; O5-C6-C8-C9 -49° | 0.00
2: C1-C2-C3-N4 58°; C2-C3-N4-H21 68°; C1-C2-O5-C6 157°; C2-O5-C6-O7 -7°; O5-C6-C8-C9 -72° | 0.09
3: C1-C2-C3-N4 58°; C2-C3-N4-H21 53°; C1-C2-O5-C6 78°; C2-O5-C6-O7 2°; O5-C6-C8-C9 73° | 0.87
4: C1-C2-C3-N4 58°; C2-C3-N4-H21 67°; C1-C2-O5-C6 81°; C2-O5-C6-O7 4°; O5-C6-C8-C9 85° | 0.94
5: C1-C2-C3-N4 59°; C2-C3-N4-H21 -65°; C1-C2-O5-C6 77°; C2-O5-C6-O7 2°; O5-C6-C8-C9 46° | 1.09